## Geometry and vibrations of CC(C)[C@H]1C[C@H]1[C@H]1CO1, C8H14O, computed (gas phase, Å, at the energy minimum)

Vibrational wavenumbers, cm⁻¹: 63, 89, 122, 186, 226, 242, 255, 288, 338, 392, 458, 539, 627, 742, 770, 852, 854, 900, 917, 934, 966, 986, 1001, 1003, 1068, 1078, 1109, 1133, 1139, 1160, 1166, 1180, 1195, 1212, 1247, 1286, 1324, 1364, 1391, 1403, 1419, 1436, 1450, 1492, 1498, 1501, 1510, 1518, 1527, 3024, 3026, 3061, 3095, 3102, 3109, 3111, 3112, 3125, 3128, 3139, 3154, 3208, 3233
Zero-point energy: 539 kJ/mol
Entropy at 298.15 K (vibrations below 60 cm^-1 counted as 60): 402.1 J/(mol K)
Rotational constants (GHz): 2.798, 1.084, 0.982

23
CC(C)[C@H]1C[C@H]1[C@H]1CO1
C -1.787 -0.263 1.833
C -0.792 0.366 0.865
C -0.423 1.778 1.309
C 0.444 -0.495 0.765
C 0.472 -1.688 -0.151
C 1.325 -0.487 -0.456
C 1.016 0.363 -1.641
C 0.922 -0.214 -2.982
O -0.255 0.182 -2.271
H -2.692 0.340 1.913
H -2.071 -1.263 1.508
H -1.350 -0.344 2.830
H -1.253 0.419 -0.123
H 0.051 1.756 2.292
H 0.273 2.243 0.612
H -1.308 2.411 1.378
H 0.971 -0.614 1.705
H -0.394 -1.825 -0.784
H 0.961 -2.592 0.179
H 2.388 -0.586 -0.275
H 1.308 1.406 -1.568
H 1.152 0.390 -3.849
H 1.042 -1.285 -3.090